Computed enthalpies of isomers (gas phase, 298.15 K)

**C9H13NO3 (±2 kJ/mol)**

isomer,ΔH relative to the lowest isomer listed (kJ/mol)
C=CC/C=C/CO[C@H](C=C)[N+](=O)[O-],543.0
C=C(C)/C=N/OC(=O)CCC(C)=O,233.7
CC(=O)O[C@H]1C=CCC[C@@H]1C(N)=O,0.0

**C15H25F3OS2 (±1.3 kJ/mol)**

isomer,ΔH relative to the lowest isomer listed (kJ/mol)
FC(F)(F)O[C@H]1CCCCC[C@@H]1CC[C@@H]1CCS[C@H](S)C1,3.1
FC(F)(F)O[C@H]1CCCCC[C@H]1CC[C@@H]1CCS[C@H](S)C1,1.9
FC(F)(F)O[C@H]1CCCCC[C@@H]1CC[C@H]1CCS[C@H](S)C1,0.0

**C12H20N3O2P (±1.2 kJ/mol)**

isomer,ΔH relative to the lowest isomer listed (kJ/mol)
C=Cc1ncnc(CP(C)C)c1[C@H](C)[C@@H](O)NO,1.5
C=Cc1ncnc(CP(C)C)c1[C@H](C)[C@H](O)NO,0.0

**C11H10Cl2O3 (±1.1 kJ/mol)**

isomer,ΔH relative to the lowest isomer listed (kJ/mol)
COC(=O)[C@]12C[C@H](Cl)[C@@H]1C[C@@H]2C#CC(=O)Cl,204.3
COC(=O)[C@]12C[C@H](Cl)[C@@H]1C[C@H]2C#CC(=O)Cl,202.1
COC(=O)[C@]12C[C@H](Cl)[C@H]1C[C@@H]2C#CC(=O)Cl,4.8
COC(=O)[C@]12C[C@H](Cl)[C@H]1C[C@H]2C#CC(=O)Cl,0.0